## Electron affinities of radicals (computed, isolated molecules, 298.15 K, machine-learned potential, ±0.5 kcal/mol)

radical: anion | electron affinity (kcal/mol)
- C[C](C#N)CCC(C)(C)C: C[C-](C#N)CCC(C)(C)C | 28.3
- C[C](C#N)CCC(F)(F)F: C[C-](C#N)CCC(F)(F)F | 35.9
- C[C](C#N)CCC#N: C[C-](C#N)CCC#N | 39.7
- C[C](C#N)CCC(N)=O: C[C-](C#N)CCC(N)=O | 41.1
- CC(C#N)C[CH]C#N: CC(C#N)C[CH-]C#N | 45.5
- CC(C#N)C[CH]C(N)=O: CC(C#N)C[CH-]C(N)=O | 45.6
- CC(C#N)CCC([NH])=O: CC(C#N)CCC([NH-])=O | 74.9